Isomers of C5H10O2 (calculated, gas phase, 298.15 K, ±0.7 kJ/mol)

isomer: relative enthalpy (kJ/mol)
C/C=C\OCOC: 0.0
C/C=C/OCOC: 2.0